Conformers, calculated (isolated molecules, atoms numbered as in the SMILES, hydrogens last, from a machine-learned potential, ±0.4 kJ/mol)

CP(C)[C@@H]1CCC[C@@H]2C[C@H]21

conformer	shape	energy above the lowest (kJ/mol)
1	C1-P2-C4-C5 -75°	0.00
2	C1-P2-C4-C5 170°	3.28
3	C1-P2-C4-C5 45°	6.36

CP(C)[C@@H]1CCC[C@H]2C[C@@H]21

conformer	shape	energy above the lowest (kJ/mol)
1	C1-P2-C4-C5 -67°	0.00
2	C1-P2-C4-C5 75°	11.93

CP(C)[C@@H]1CCC[C@H]2C[C@H]21

conformer	shape	energy above the lowest (kJ/mol)
1	C1-P2-C4-C5 -164°	0.00
2	C1-P2-C4-C5 79°	2.93
3	C1-P2-C4-C5 -68°	5.62
4	C1-P2-C4-C5 96°	9.73
5	C1-P2-C4-C5 -71°	11.24

C/N=C(/O)Cc1ccc(F)cc1

conformer	shape	energy above the lowest (kJ/mol)
1	N2-C3-O4-H16 -1°; N2-C3-C5-C6 85°; C3-C5-C6-C7 66°	0.00
2	N2-C3-O4-H16 -1°; N2-C3-C5-C6 81°; C3-C5-C6-C7 61°	0.14

C/N=C(\O)Cc1ccc(F)cc1

conformer	shape	energy above the lowest (kJ/mol)
1	N2-C3-O4-H16 -170°; N2-C3-C5-C6 130°; C3-C5-C6-C7 111°	0.00
2	N2-C3-O4-H16 -3°; N2-C3-C5-C6 106°; C3-C5-C6-C7 100°	0.07
3	N2-C3-O4-H16 -169°; N2-C3-C5-C6 129°; C3-C5-C6-C7 113°	0.08
4	N2-C3-O4-H16 -3°; N2-C3-C5-C6 108°; C3-C5-C6-C7 90°	0.26
5	N2-C3-O4-H16 0°; N2-C3-C5-C6 1°; C3-C5-C6-C7 91°	4.29

C=COC[S@@](C)=O

conformer	shape	energy above the lowest (kJ/mol)
1	C1-C2-O3-C4 -6°; C2-O3-C4-S5 81°; O3-C4-S5-C6 63°	0.00
2	C1-C2-O3-C4 17°; C2-O3-C4-S5 -84°; O3-C4-S5-C6 -25°	1.96
3	C1-C2-O3-C4 -177°; C2-O3-C4-S5 -77°; O3-C4-S5-C6 -48°	2.09
4	C1-C2-O3-C4 -2°; C2-O3-C4-S5 -176°; O3-C4-S5-C6 -50°	6.00
5	C1-C2-O3-C4 2°; C2-O3-C4-S5 177°; O3-C4-S5-C6 173°	7.15